**Conformers (calculated, gas phase, atoms numbered as in the SMILES, hydrogens last, from a machine-learned potential, ±0.4 kJ/mol)**

**C[C@H]1SC[C@H]2SCO[C@@H]2[C@@]1(CO)B(O)O**

| conformer | shape | energy above the lowest (kJ/mol) |
| --- | --- | --- |
| 1 | C9-C10-C11-O12 72°; C10-C11-O12-H28 -58°; C9-C10-B13-O14 164°; C10-B13-O14-H29 175°; C10-B13-O15-H30 -10°; C1 on C2 axial; S6 on C5 equatorial; O8 on C9 equatorial; C11 on C10 axial; B13 on C10 equatorial; hydrogen bond O12-H···O8 2.14 Å; hydrogen bond O15-H···O8 1.99 Å | 0.00 |
| 2 | C9-C10-C11-O12 78°; C10-C11-O12-H28 173°; C9-C10-B13-O14 161°; C10-B13-O14-H29 176°; C10-B13-O15-H30 -10°; C1 on C2 axial; S6 on C5 equatorial; O8 on C9 equatorial; C11 on C10 axial; B13 on C10 equatorial; hydrogen bond O15-H···O8 1.94 Å | 10.67 |
| 3 | C9-C10-C11-O12 74°; C10-C11-O12-H28 -57°; C9-C10-B13-O14 -12°; C10-B13-O14-H29 -12°; C10-B13-O15-H30 2°; C1 on C2 axial; S6 on C5 equatorial; O8 on C9 equatorial; C11 on C10 axial; B13 on C10 equatorial; hydrogen bond O12-H···O8 2.12 Å; hydrogen bond O14-H···O8 2.00 Å | 17.17 |
| 4 | C9-C10-C11-O12 76°; C10-C11-O12-H28 -63°; C9-C10-B13-O14 -175°; C10-B13-O14-H29 174°; C10-B13-O15-H30 -178°; hydrogen bond O12-H···O8 1.97 Å | 35.41 |

**CC[C@H]1CCS[C@]2(Br)CCCN(C)[C@@]2(CO)C1**

| conformer | shape | energy above the lowest (kJ/mol) |
| --- | --- | --- |
| 1 | C1-C2-C3-C4 174°; N12-C14-C15-O16 50°; C14-C15-O16-H39 -35°; S6 on C7 equatorial; Br8 on C7 axial; C13 on N12 axial; C15 on C14 axial; C17 on C14 equatorial; hydrogen bond O16-H···N12 2.06 Å | 0.00 |
| 2 | C1-C2-C3-C4 168°; N12-C14-C15-O16 65°; C14-C15-O16-H39 83°; S6 on C7 equatorial; Br8 on C7 axial; C13 on N12 equatorial; C15 on C14 axial; C17 on C14 equatorial | 11.45 |
| 3 | C1-C2-C3-C4 70°; N12-C14-C15-O16 59°; C14-C15-O16-H39 175°; S6 on C7 equatorial; Br8 on C7 axial; C13 on N12 equatorial; C15 on C14 axial; C17 on C14 equatorial | 12.98 |
| 4 | C1-C2-C3-C4 -63°; N12-C14-C15-O16 -86°; C14-C15-O16-H39 -84°; S6 on C7 equatorial; Br8 on C7 axial; C13 on N12 equatorial; C15 on C14 axial; C17 on C14 equatorial | 15.41 |
| 5 | C1-C2-C3-C4 69°; N12-C14-C15-O16 -76°; C14-C15-O16-H39 -80°; S6 on C7 equatorial; Br8 on C7 axial; C13 on N12 axial; C15 on C14 axial; C17 on C14 equatorial | 20.94 |

**CC[C@H]1CCS[C@@]2(Br)CCCN(C)[C@]2(CO)C1**

| conformer | shape | energy above the lowest (kJ/mol) |
| --- | --- | --- |
| 1 | C1-C2-C3-C4 168°; N12-C14-C15-O16 -47°; C14-C15-O16-H39 30°; S6 on C7 equatorial; Br8 on C7 axial; C13 on N12 axial; C15 on C14 axial; C17 on C14 equatorial; hydrogen bond O16-H···N12 1.99 Å | 0.00 |
| 2 | C1-C2-C3-C4 -57°; N12-C14-C15-O16 -44°; C14-C15-O16-H39 30°; S6 on C7 equatorial; Br8 on C7 axial; C13 on N12 axial; C15 on C14 axial; C17 on C14 equatorial; hydrogen bond O16-H···N12 1.97 Å | 5.09 |
| 3 | C1-C2-C3-C4 69°; N12-C14-C15-O16 -44°; C14-C15-O16-H39 29°; S6 on C7 equatorial; Br8 on C7 axial; C13 on N12 axial; C15 on C14 axial; C17 on C14 equatorial; hydrogen bond O16-H···N12 1.97 Å | 5.62 |
| 4 | C1-C2-C3-C4 174°; N12-C14-C15-O16 -160°; C14-C15-O16-H39 -71°; S6 on C7 equatorial; Br8 on C7 axial; C13 on N12 equatorial; C15 on C14 axial; C17 on C14 equatorial | 9.15 |
| 5 | C1-C2-C3-C4 70°; N12-C14-C15-O16 -160°; C14-C15-O16-H39 -71°; S6 on C7 equatorial; Br8 on C7 axial; C13 on N12 equatorial; C15 on C14 axial; C17 on C14 equatorial | 9.17 |

**CC[C@H]1CCS[C@@]2(Br)CCCN(C)[C@@]2(CO)C1**

| conformer | shape | energy above the lowest (kJ/mol) |
| --- | --- | --- |
| 1 | C1-C2-C3-C4 57°; N12-C14-C15-O16 -28°; C14-C15-O16-H39 -9°; S6 on C7 equatorial; Br8 on C7 axial; C13 on N12 equatorial; C15 on C14 equatorial; C17 on C14 axial; hydrogen bond O16-H···N12 2.13 Å | 0.00 |
| 2 | C1-C2-C3-C4 57°; N12-C14-C15-O16 87°; C14-C15-O16-H39 176°; S6 on C7 equatorial; Br8 on C7 axial; C13 on N12 equatorial; C15 on C14 equatorial; C17 on C14 axial | 1.30 |
| 3 | C1-C2-C3-C4 168°; N12-C14-C15-O16 -50°; C14-C15-O16-H39 40°; hydrogen bond O16-H···N12 2.12 Å | 3.49 |
| 4 | C1-C2-C3-C4 -68°; N12-C14-C15-O16 88°; C14-C15-O16-H39 173°; S6 on C7 equatorial; Br8 on C7 axial; C13 on N12 equatorial; C15 on C14 equatorial; C17 on C14 axial | 3.76 |
| 5 | C1-C2-C3-C4 -66°; N12-C14-C15-O16 85°; C14-C15-O16-H39 91°; S6 on C7 equatorial; Br8 on C7 axial; C13 on N12 equatorial; C15 on C14 equatorial; C17 on C14 axial | 5.02 |

**CC(C)(C)c1cc(NC(=O)O)ccc1NN**

| conformer | shape | energy above the lowest (kJ/mol) |
| --- | --- | --- |
| 1 | C1-C2-C5-C6 4°; C6-C7-N8-C9 5°; C7-N8-C9-O10 -1°; N8-C9-O11-H28 180°; C13-C14-N15-N16 28° | 0.00 |
| 2 | C1-C2-C5-C6 114°; C6-C7-N8-C9 180°; C7-N8-C9-O10 0°; N8-C9-O11-H28 180°; C13-C14-N15-N16 -26° | 0.32 |
| 3 | C1-C2-C5-C6 -4°; C6-C7-N8-C9 180°; C7-N8-C9-O10 0°; N8-C9-O11-H28 180°; C13-C14-N15-N16 -23° | 6.64 |

**C[Si](C)(CC(N)=O)n1cccc1**

| conformer | shape | energy above the lowest (kJ/mol) |
| --- | --- | --- |
| 1 | C1-Si2-C4-C5 -175°; Si2-C4-C5-N6 87°; C4-C5-N6-H21 -20°; C1-Si2-N8-C9 55° | 0.00 |
| 2 | C1-Si2-C4-C5 -47°; Si2-C4-C5-N6 117°; C4-C5-N6-H21 17°; C1-Si2-N8-C9 -43° | 8.77 |
| 3 | C1-Si2-C4-C5 -65°; Si2-C4-C5-N6 -175°; C4-C5-N6-H21 -2°; C1-Si2-N8-C9 -38° | 11.05 |